Isomers (computed, isolated molecules, 298.15 K):

C6H10O3S (±0.8 kJ/mol)

isomer: enthalpy above the lowest of these (kJ/mol)
- CS(=O)(=O)[C@H]1C[C@@H]1[C@H]1CO1: 0.0
- CS(=O)(=O)[C@H]1C[C@@H]1[C@@H]1CO1: 1.6
- CS(=O)(=O)[C@H]1C[C@H]1[C@@H]1CO1: 6.6
- CS(=O)(=O)[C@H]1C[C@H]1[C@H]1CO1: 14.5

C8H6FNO3 (±1 kJ/mol)

- O=[N+]([O-])[C@H]1O[C@@H]1c1ccc(F)cc1: 0.0
- O=[N+]([O-])[C@H]1O[C@H]1c1ccc(F)cc1: 6.2

C13H14ClN5O3S (±1.4 kJ/mol)

- CC(=O)[C@H](C#N)N(CCl)c1ncnc([C@H](O)O[C@H](C)S)c1C#N: 0.0
- CC(=O)[C@H](C#N)N(CCl)c1ncnc([C@@H](O)O[C@H](C)S)c1C#N: 1.9
- CC(=O)[C@H](C#N)N(CCl)c1ncnc([C@H](O)O[C@@H](C)S)c1C#N: 3.6
- CC(=O)[C@H](C#N)N(CCl)c1ncnc([C@@H](O)O[C@@H](C)S)c1C#N: 5.9

C9H13NO (±0.9 kJ/mol)

- CC#C/C=C/C(=O)CN(C)C: 0.0
- CC#C/C=C\C(=O)CN(C)C: 10.6

C10H12N2O2 (±3 kJ/mol)

- CC(=O)Nc1ccc(NC(C)=O)cc1: 0.0
- COC(=O)c1nccc(C2CCC2)n1: 184.4

C10H15N2P (±2 kJ/mol)

- CP(C)N1CCCc2cnccc21: 0.0
- CP(C)C/N=C/c1ccc(N)cc1: 49.1
- CP(C)/C=N/Cc1ccc(N)cc1: 78.4
- CP(C)c1nccc(C2CCC2)n1: 102.6
- CP(C)[C@H]1N[C@@H]1c1ccc(N)cc1: 108.1
- CP(C)[C@H]1CN1c1ccc(N)cc1: 133.2
- C=Cc1cccc(NNP(C)C)c1: 140.0
- C#C[C@H]1C[C@H](C#N)CCN1P(C)C: 196.2

C14H18O (±1 kJ/mol)

- Cc1ccc([C@H]2C[C@H]2/C=C/CCO)cc1: 0.0
- Cc1ccc([C@H]2C[C@H]2/C=C\CCO)cc1: 6.5
- Cc1ccc([C@H]2C[C@@H]2/C=C\CCO)cc1: 9.2
- Cc1ccc([C@H]2C[C@@H]2/C=C/CCO)cc1: 12.0

C15H16F2N2 (±3 kJ/mol)

- CNc1c(NCc2ccccc2)cccc1C(F)F: 0.0
- C#CC[C@H](C)c1cnc(C#N)c(C(F)F)c1C(C)C: 184.1